Computed proton affinities (gas phase, 298.15 K, machine-learned potential, ±0.5 kcal/mol):

C=CSC(C=C)CCl

ion formed: atom, proton affinity (kcal/mol)
- C=C[SH+]C(C=C)CCl: S, 199.5

C=CSC(C=C)COC

- C=C[SH+]C(C=C)COC: S, 204.9
- C=CSC(C=C)C[OH+]C: O, 203.3

C=CSC(C=C)Cc1ccccc1

- C=C[SH+]C(C=C)Cc1ccccc1: S, 205.7

C=CSC(C=C)NC(C)=O

- C=CSC(C=C)NC(C)=[OH+]: O, 215.7
- C=C[SH+]C(C=C)NC(C)=O: S, 204.2

C=CSC(C=C)Oc1ccccc1

- C=C[SH+]C(C=C)Oc1ccccc1: S, 202.7

C=CSC(C=C)P(C)C

- C=CSC(C=C)[PH+](C)C: P, 228.6
- C=C[SH+]C(C=C)P(C)C: S, 203.1